**Bond lengths and angles, computed (gas phase, atoms numbered as in the SMILES, hydrogens last)**

**CC#C/C=C/[C@H]1C[C@H]1C(C)(C)C**

bond	length (Å)
C1-C2	1.459
C2#C3	1.210
C3-C4	1.425
C4=C5	1.342
C5-C6	1.471
C6-C7	1.515
C7-C8	1.495
C8-C9	1.522
C9-C10	1.529
C9-C11	1.531
C9-C12	1.527
C8-C6	1.520

angle	value (degrees)
C1-C2-C3	179.4
C2-C3-C4	178.5
C3-C4-C5	123.5
C4-C5-C6	123.2
C5-C6-C7	119.8
C5-C6-C8	124.6
C7-C6-C8	59.0
C6-C7-C8	60.7
C7-C8-C9	125.8
C7-C8-C6	60.3
C9-C8-C6	127.7
C8-C9-C10	108.0
C8-C9-C11	106.9
C8-C9-C12	115.0

**CC#C/C=C\[C@H]1C[C@H]1C(C)(C)C**

bond	length (Å)
C1-C2	1.459
C2#C3	1.210
C3-C4	1.425
C4=C5	1.344
C5-C6	1.473
C6-C7	1.511
C7-C8	1.497
C8-C9	1.521
C9-C10	1.526
C9-C11	1.530
C9-C12	1.529
C8-C6	1.521

angle	value (degrees)
C1-C2-C3	179.8
C2-C3-C4	179.2
C3-C4-C5	123.4
C4-C5-C6	123.9
C5-C6-C7	120.2
C5-C6-C8	124.0
C7-C6-C8	59.1
C6-C7-C8	60.8
C7-C8-C9	125.7
C7-C8-C6	60.1
C9-C8-C6	126.6
C8-C9-C10	114.5
C8-C9-C11	107.2
C8-C9-C12	108.1